**Vibrations, calculated (gas phase, harmonic)**

CNc1ccc(OC(=O)c2cc(C)ccc2NC)[nH]1, C14H17N3O2

Frequencies (harmonic, cm-1): 20, 33, 54, 57, 64, 73, 91, 109, 154, 170, 193, 203, 218, 233, 268, 288, 328, 338, 353, 388, 414, 445, 465, 499, 528, 536, 540, 569, 603, 623, 666, 687, 714, 732, 745, 770, 777, 797, 805, 824, 840, 918, 938, 977, 982, 1009, 1026, 1051, 1068, 1081, 1091, 1111, 1157, 1160, 1161, 1172, 1203, 1218, 1240, 1267, 1270, 1292, 1302, 1351, 1377, 1419, 1420, 1443, 1459, 1465, 1476, 1479, 1494, 1497, 1498, 1509, 1510, 1532, 1532, 1574, 1600, 1629, 1646, 1672, 1726, 2999, 3011, 3035, 3062, 3093, 3097, 3124, 3140, 3142, 3168, 3208, 3214, 3260, 3272, 3547, 3604, 3656
Zero-point energy: 185.6 kcal/mol
Entropy at 298.15 K (vibrations below 60 cm^-1 counted as 60): 591.5 J/(mol K)
Rotational constants (GHz): 0.758, 0.174, 0.143

CNc1ccc(OC(F)(F)F)cc1, C8H8F3NO

Frequencies (harmonic, cm-1): 29, 60, 68, 112, 169, 216, 243, 308, 336, 364, 410, 428, 479, 487, 527, 553, 618, 624, 661, 679, 732, 793, 816, 833, 857, 934, 950, 965, 1030, 1085, 1121, 1155, 1178, 1188, 1207, 1246, 1265, 1294, 1307, 1328, 1353, 1435, 1470, 1498, 1516, 1536, 1562, 1642, 1666, 3002, 3085, 3141, 3177, 3206, 3216, 3220, 3625
Zero-point energy: 97.2 kcal/mol
Entropy at 298.15 K (vibrations below 60 cm^-1 counted as 60): 448.2 J/(mol K)
Rotational constants (GHz): 2.425, 0.370, 0.347

CNc1ccc(OC)cc1C(=O)O, C9H11NO3

Frequencies (harmonic, cm-1): 43, 66, 79, 128, 163, 170, 214, 220, 269, 290, 374, 389, 396, 437, 451, 501, 531, 551, 591, 607, 673, 718, 726, 788, 803, 831, 889, 938, 967, 1064, 1091, 1110, 1152, 1161, 1183, 1185, 1204, 1222, 1266, 1300, 1336, 1347, 1416, 1450, 1478, 1482, 1491, 1498, 1505, 1518, 1534, 1572, 1636, 1676, 1750, 3009, 3016, 3059, 3081, 3143, 3155, 3196, 3218, 3243, 3593, 3783
Zero-point energy: 121.4 kcal/mol
Entropy at 298.15 K (vibrations below 60 cm^-1 counted as 60): 462.4 J/(mol K)
Rotational constants (GHz): 1.117, 0.616, 0.399

CNc1ccc(O[C@@H]2CC[C@@H](F)[C@@H](Br)C2)cc1S(C)(=O)=O, C14H19BrFNO3S

Frequencies (harmonic, cm-1): 18, 28, 33, 61, 92, 94, 114, 127, 156, 168, 193, 201, 232, 241, 246, 258, 274, 296, 303, 323, 330, 362, 369, 382, 427, 444, 477, 497, 516, 517, 529, 539, 582, 593, 628, 674, 681, 713, 728, 778, 810, 816, 834, 867, 907, 912, 929, 964, 967, 980, 982, 993, 1041, 1063, 1087, 1094, 1099, 1103, 1127, 1142, 1149, 1154, 1173, 1190, 1211, 1227, 1247, 1261, 1278, 1300, 1307, 1328, 1335, 1343, 1347, 1351, 1353, 1361, 1387, 1404, 1414, 1427, 1441, 1458, 1467, 1471, 1486, 1500, 1501, 1507, 1510, 1530, 1563, 1626, 1668, 3003, 3017, 3030, 3036, 3052, 3055, 3062, 3084, 3105, 3112, 3115, 3124, 3143, 3160, 3174, 3197, 3211, 3218, 3556
Zero-point energy: 202.5 kcal/mol
Entropy at 298.15 K (vibrations below 60 cm^-1 counted as 60): 619.5 J/(mol K)
Rotational constants (GHz): 0.436, 0.124, 0.102

CNc1ccc(O[Si](C)(C)C)cc1NC(=O)NCc1nsc(Cl)n1, C14H20ClN5O2SSi

Frequencies (harmonic, cm-1): 14, 16, 20, 32, 36, 46, 56, 88, 94, 113, 139, 147, 162, 166, 171, 172, 178, 197, 204, 223, 230, 242, 254, 262, 273, 281, 319, 325, 361, 386, 416, 420, 458, 475, 483, 527, 550, 553, 584, 612, 619, 638, 672, 674, 680, 686, 694, 704, 719, 753, 761, 764, 766, 778, 795, 802, 828, 838, 842, 867, 872, 886, 900, 928, 946, 961, 1008, 1066, 1086, 1099, 1127, 1155, 1172, 1183, 1205, 1260, 1279, 1289, 1290, 1292, 1297, 1323, 1327, 1336, 1353, 1380, 1406, 1431, 1454, 1459, 1460, 1465, 1467, 1468, 1471, 1477, 1479, 1500, 1506, 1530, 1533, 1559, 1594, 1635, 1666, 1761, 3002, 3026, 3027, 3034, 3081, 3084, 3108, 3111, 3114, 3115, 3117, 3123, 3136, 3144, 3188, 3196, 3212, 3507, 3545, 3609
Zero-point energy: 213.0 kcal/mol
Entropy at 298.15 K (vibrations below 60 cm^-1 counted as 60): 728.6 J/(mol K)
Rotational constants (GHz): 0.474, 0.073, 0.070

CNc1ccc(P(C)C)c(C(=O)O)c1, C10H14NO2P

Frequencies (harmonic, cm-1): 37, 54, 100, 126, 144, 155, 165, 188, 196, 230, 248, 272, 297, 306, 334, 370, 404, 414, 427, 515, 534, 557, 614, 645, 669, 697, 719, 722, 737, 801, 832, 835, 882, 894, 920, 940, 966, 973, 1054, 1092, 1132, 1154, 1171, 1185, 1209, 1271, 1306, 1314, 1326, 1336, 1392, 1434, 1466, 1470, 1473, 1484, 1488, 1496, 1504, 1528, 1539, 1611, 1655, 1786, 3002, 3022, 3030, 3085, 3107, 3110, 3123, 3140, 3159, 3166, 3216, 3232, 3626, 3776
Zero-point energy: 142.4 kcal/mol
Entropy at 298.15 K (vibrations below 60 cm^-1 counted as 60): 505.9 J/(mol K)
Rotational constants (GHz): 0.935, 0.429, 0.312